## Computed electron affinities of radicals (gas phase, 298.15 K, machine-learned potential, ±0.02 eV)

| radical | anion | electron affinity (eV) |
| --- | --- | --- |
| C[CH]C(=O)OCBr | C[CH-]C(=O)OCBr | 2.201 |
| C[CH]C(=O)OCC(=O)O | C[CH-]C(=O)OCC(=O)O | 2.579 |
| CCC(=O)O[CH]C(=O)O | CCC(=O)O[CH-]C(=O)O | 2.001 |
| CCC(=O)OCC([O])=O | CCC(=O)OCC(=O)[O-] | 3.813 |
| C[CH]C(=O)OCC(N)=O | C[CH-]C(=O)OCC(N)=O | 2.136 |
| CCC(=O)O[CH]C(N)=O | CCC(=O)O[CH-]C(N)=O | 1.661 |
| CCC(=O)OCC([NH])=O | CCC(=O)OCC([NH-])=O | 3.160 |
| C[CH]C(=O)OCCCl | C[CH-]C(=O)OCCCl | 1.812 |
| C[CH]C(=O)OCCN | C[CH-]C(=O)OCCN | 1.637 |
| CCC(=O)OCC[NH] | CCC(=O)OCC[NH-] | 1.042 |
| CCC(=O)OCC[O] | CCC(=O)OCC[O-] | 2.259 |
| C[CH]C(=O)OCCl | C[CH-]C(=O)OCCl | 1.888 |